## Computed conformers (gas phase, atoms numbered as in the SMILES, hydrogens last, ±0.1 kcal/mol)

### CN[C@H]1NC[C@@H]2CCC[C@H]2[C@H](OC)[C@@H]1CO

| conformer | shape | ΔE (kcal/mol) |
| --- | --- | --- |
| 1 | C1-N2-C3-N4 61°; C10-C11-O12-C13 65°; C11-C14-C15-O16 161°; C14-C15-O16-H40 50°; hydrogen bond O16-H···N2 1.97 Å | 0.00 |
| 2 | C1-N2-C3-N4 68°; C10-C11-O12-C13 74°; C11-C14-C15-O16 -66°; C14-C15-O16-H40 34°; hydrogen bond O16-H···O12 1.94 Å | 0.01 |
| 3 | C1-N2-C3-N4 70°; C10-C11-O12-C13 151°; C11-C14-C15-O16 73°; C14-C15-O16-H40 -59°; hydrogen bond O16-H···O12 2.00 Å | 0.16 |
| 4 | C1-N2-C3-N4 -66°; C10-C11-O12-C13 77°; C11-C14-C15-O16 169°; C14-C15-O16-H40 44°; hydrogen bond O16-H···N2 1.94 Å | 1.28 |
| 5 | C1-N2-C3-N4 -48°; C10-C11-O12-C13 106°; C11-C14-C15-O16 162°; C14-C15-O16-H40 61°; hydrogen bond O16-H···N2 1.96 Å | 1.93 |

### CN[C@H]1NC[C@@H]2CCC[C@H]2[C@@H](OC)[C@H]1CO

| conformer | shape | ΔE (kcal/mol) |
| --- | --- | --- |
| 1 | C1-N2-C3-N4 62°; C10-C11-O12-C13 -112°; C11-C14-C15-O16 78°; C14-C15-O16-H40 -59°; hydrogen bond O16-H···O12 1.99 Å | 0.00 |
| 2 | C1-N2-C3-N4 159°; C10-C11-O12-C13 -122°; C11-C14-C15-O16 86°; C14-C15-O16-H40 69°; hydrogen bond O16-H···N2 2.10 Å | 1.73 |
| 3 | C1-N2-C3-N4 61°; C10-C11-O12-C13 -111°; C11-C14-C15-O16 -67°; C14-C15-O16-H40 176° | 2.78 |
| 4 | C1-N2-C3-N4 63°; C10-C11-O12-C13 -117°; C11-C14-C15-O16 -57°; C14-C15-O16-H40 -169° | 3.15 |
| 5 | C1-N2-C3-N4 165°; C10-C11-O12-C13 -146°; C11-C14-C15-O16 69°; C14-C15-O16-H40 48°; hydrogen bond O16-H···N4 1.90 Å | 3.38 |